**Calculated bond strengths (gas phase, 298.15 K, some bonds left out, from a machine-learned potential, ±0.5 kcal/mol)**

**C#CC1CCCC(SC)C1**

bond	radicals formed	bond dissociation enthalpy (kcal/mol)
C-C	[C]#C + CSC1C[CH]CCC1	124.3
C-S	C#CC1C[CH]CCC1 + C[S]	72.5
C-S	C#CC1CCCC([S])C1 + methyl radical, [CH3]	73.7
C-H	[C]#CC1CCCC(SC)C1 + hydrogen atom, [H]	132.9
C-H	C#C[C]1CCCC(SC)C1 + hydrogen atom, [H]	87.0
C-H	C#CC1[CH]CCC(SC)C1 + hydrogen atom, [H]	100.6
C-H	C#CC1C[CH]CC(SC)C1 + hydrogen atom, [H]	99.0
C-H	C#CC1CC[CH]C(SC)C1 + hydrogen atom, [H]	98.3
C-H	C#CC1CCC[C](SC)C1 + hydrogen atom, [H]	92.5
C-H	C#CC1CCCC(S[CH2])C1 + hydrogen atom, [H]	93.3
C-H	C#CC1[CH]C(SC)CCC1 + hydrogen atom, [H]	101.1

**CC(=O)CC=COO**

bond	radicals formed	bond dissociation enthalpy (kcal/mol)
C-C	methyl radical, [CH3] + O=[C]CC=COO	85.8
C-C	acetyl radical, C[C]=O + [CH2]C=COO	69.6
C-C	[CH2]C(C)=O + [CH]=COO	98.7
C-O	[CH]=CCC(C)=O + [O]O	84.0
O-O	CC(=O)CC=C[O] + hydroxyl radical, [OH]	19.8
C-H	[CH2]C(=O)CC=COO + hydrogen atom, [H]	96.6
C-H	CC(=O)[CH]C=COO + hydrogen atom, [H]	81.1
C-H	CC(=O)C[C]=COO + hydrogen atom, [H]	111.7
O-H	CC(=O)CC=CO[O] + hydrogen atom, [H]	87.8

**NS(=O)(=O)C[N+](=O)[O-]**

bond	radicals formed	bond dissociation enthalpy (kcal/mol)
N-S	amino radical, [NH2] + O=[N+]([O-])C[S](=O)=O	80.6
C-S	N[S](=O)=O + [CH2][N+](=O)[O-]	66.8
N-H	[NH]S(=O)(=O)C[N+](=O)[O-] + hydrogen atom, [H]	109.8
C-H	NS(=O)(=O)[CH][N+](=O)[O-] + hydrogen atom, [H]	101.7
C-N	[CH2]S(N)(=O)=O + O=[N+][O-]	55.3

**C#CCC=C(C1CC1)N(C)C**

bond	radicals formed	bond dissociation enthalpy (kcal/mol)
C-C	[C]#C + [CH2]C=C(C1CC1)N(C)C	107.2
C-C	C#C[CH2] + [CH]=C(C1CC1)N(C)C	90.3
C-C	C#CCC=[C]N(C)C + [CH]1CC1	103.8
C-N	C#CCC=[C]C1CC1 + C[N]C	90.1
C-N	C#CCC=C([N]C)C1CC1 + methyl radical, [CH3]	66.7
C-H	[C]#CCC=C(C1CC1)N(C)C + hydrogen atom, [H]	132.2
C-H	C#C[CH]C=C(C1CC1)N(C)C + hydrogen atom, [H]	74.9
C-H	C#CC[C]=C(C1CC1)N(C)C + hydrogen atom, [H]	109.7
C-H	C#CCC=C([C]1CC1)N(C)C + hydrogen atom, [H]	98.0
C-H	C#CCC=C(C1[CH]C1)N(C)C + hydrogen atom, [H]	108.6
C-H	C#CCC=C(C1CC1)N([CH2])C + hydrogen atom, [H]	91.0

**COC(=O)CNC(=O)OCC(F)(F)F**

bond	radicals formed	bond dissociation enthalpy (kcal/mol)
C-O	methyl radical, [CH3] + [O]C(=O)CNC(=O)OCC(F)(F)F	90.2
C-O	methoxy radical, C[O] + O=[C]CNC(=O)OCC(F)(F)F	101.9
C-C	CO[C]=O + [CH2]NC(=O)OCC(F)(F)F	87.7
C-N	[CH2]C(=O)OC + [NH]C(=O)OCC(F)(F)F	93.6
C-N	COC(=O)C[NH] + O=[C]OCC(F)(F)F	103.7
C-O	COC(=O)CN[C]=O + [O]CC(F)(F)F	99.8
C-O	COC(=O)CNC([O])=O + [CH2]C(F)(F)F	88.6
C-C	[CH2]OC(=O)NCC(=O)OC + F[C](F)F	96.5
C-F	COC(=O)CNC(=O)OC[C](F)F + fluorine atom, [F]	127.4
C-H	[CH2]OC(=O)CNC(=O)OCC(F)(F)F + hydrogen atom, [H]	100.2
C-H	COC(=O)[CH]NC(=O)OCC(F)(F)F + hydrogen atom, [H]	85.1
N-H	COC(=O)C[N]C(=O)OCC(F)(F)F + hydrogen atom, [H]	110.9
C-H	COC(=O)CNC(=O)O[CH]C(F)(F)F + hydrogen atom, [H]	101.4

**O=CN1CC(O)CC1=O**

bond	radicals formed	bond dissociation enthalpy (kcal/mol)
C-N	formyl radical, [CH]=O + O=C1CC(O)C[N]1	101.3
C-O	O=CN1C[CH]CC1=O + hydroxyl radical, [OH]	93.7
C-H	O=[C]N1CC(O)CC1=O + hydrogen atom, [H]	97.5
C-H	O=CN1[CH]C(O)CC1=O + hydrogen atom, [H]	94.9
C-H	O=CN1C[C](O)CC1=O + hydrogen atom, [H]	95.5
O-H	[O]C1CC(=O)N(C=O)C1 + hydrogen atom, [H]	107.1
C-H	O=CN1CC(O)[CH]C1=O + hydrogen atom, [H]	96.9